# Tautomeric equilibria (computed, isolated molecules, 298.15 K, from a machine-learned potential, ±0.5 kcal/mol)

tautomer A            tautomer B            ΔH (A to B) (kcal/mol)  ΔG (A to B) (kcal/mol)
NC(=O)c1cc(C2CC2)no1  N=C(O)c1cc(C2CC2)no1  12.3                    12.7